Isomers (computed, isolated molecules, 298.15 K):

C7H11ClO (±0.8 kJ/mol):

isomer	relative enthalpy (kJ/mol)
CC(=O)[C@H]1CCC[C@@H]1Cl	0.0
CC(=O)[C@H]1CCC[C@H]1Cl	2.6

C5H12N2O (±0.8 kJ/mol):

isomer	relative enthalpy (kJ/mol)
N[C@H]1CNC[C@@H](O)C1	0.0
N[C@H]1CNC[C@H](O)C1	4.1

C12H13FO (±1 kJ/mol):

isomer	relative enthalpy (kJ/mol)
Cc1ccc(/C=C/[C@H](C=O)CF)cc1	0.0
Cc1ccc(/C=C\[C@H](C=O)CF)cc1	5.8

C10H13N7OS (±3 kJ/mol):

isomer	relative enthalpy (kJ/mol)
CSCc1c(N(N)/C=N/c2cccnn2)n[nH]c1O	0.0
CN(C)[C@]1(/N=C/c2nnno2)CNc2ncsc2C1	57.1

C4H2N2O (±1.4 kJ/mol):

isomer	relative enthalpy (kJ/mol)
N#Cc1cocn1	0.0
N#Cc1cnco1	4.5
N#CCC(=O)C#N	31.8
N#Cc1ccno1	106.9
C#Cc1nnco1	185.2
C#Cc1ncno1	211.8
C#Cc1ncon1	212.2
C#Cc1cnno1	267.2

C6H13NOS (±1.7 kJ/mol):

isomer	relative enthalpy (kJ/mol)
CS[C@H](N)CCC(C)=O	0.0
CSC[C@H](N)CC(C)=O	1.2
CS[C@](N)(O)CC1CC1	76.9
C=CCC[C@H](N)[S@](C)=O	124.5
C[S@](=O)C[C@H](N)C1CC1	152.3
C/C(=C\N(C)C)[S@](C)=O	162.7

C9H10O3 (±0.9 kJ/mol):

isomer	relative enthalpy (kJ/mol)
CC#CCC(=O)/C=C/CC(=O)O	0.0
CC#CCC(=O)/C=C\CC(=O)O	2.9

C15H22ClN3OS (±1.3 kJ/mol):

isomer	relative enthalpy (kJ/mol)
CCN[C@]1(Cl)C[C@H]1C(=O)Cc1cc(C(C)(C)C)nc(S)n1	0.0
CCN[C@]1(Cl)C[C@@H]1C(=O)Cc1cc(C(C)(C)C)nc(S)n1	4.2